**Bonds broken and formed, computed (isolated molecules, 298.15 K, bond dissociation enthalpies in kcal/mol, from a machine-learned potential, ±0.5 kcal/mol)**

CC(=O)OCC(O)=CCC#N + water, O -> CC(=O)OCC(O)=CO + acetonitrile, CC#N; broken C-C in CC(=O)OCC(O)=CCC#N 98.4, O-H in water, O 118.6; formed C-O in CC(=O)OCC(O)=CO 113.5, C-H in acetonitrile, CC#N 96.3; ΔH 217.0 - 209.8 = 7.2 kcal/mol

CSCOC(=O)C(C)N + hydrogen chloride, Cl -> CSCOC(=O)C(C)Cl + ammonia, N; broken C-N in CSCOC(=O)C(C)N 80.2, Cl-H in hydrogen chloride, Cl 103.0; formed C-Cl in CSCOC(=O)C(C)Cl 75.2, N-H in ammonia, N 107.2; ΔH 183.2 - 182.4 = 0.8 kcal/mol